Computed enthalpies of isomers of C6H10O2 (gas phase, 298.15 K, ±1.5 kJ/mol)

| isomer | enthalpy above the lowest of these (kJ/mol) |
| --- | --- |
| COC(=O)CC1CC1 | 0 |
| CO/C=C/CC(C)=O | 37 |
| OCC[C@H]1C=C(O)C1 | 90 |
| C#CC(O)(O)CCC | 97 |